Calculated geometry (gas phase, Å, at the energy minimum)

25
C10H9FN4O
C 0.3944 -1.3587 -0.8704
C -2.9420 -2.4838 -1.7031
N -0.2124 3.6420 2.3749
C -0.5931 2.6172 1.6963
H -1.0399 -2.5432 -2.7275
H -3.3696 -3.3176 -2.2572
O -0.9444 -1.4650 -0.9751
C 0.7797 -0.1630 -0.0892
H 1.3944 4.7181 3.1117
H 2.3503 -1.9832 -1.2226
N -0.1634 0.6113 0.3951
F -1.8913 2.4233 1.5474
C 1.3081 -2.1955 -1.3848
H -3.2646 -1.5540 -2.1658
H -1.0925 -3.5025 -1.2389
C 0.2883 1.6710 1.0941
H 3.1434 3.2010 2.1547
C -1.4374 -2.5780 -1.7096
C 2.0884 3.0221 2.0143
H -3.3190 -2.5115 -0.6833
N 2.5699 1.0419 0.7267
N 2.1365 0.0283 0.0594
C 1.1302 3.8447 2.5342
C 1.6552 1.9027 1.2719
H 1.0307 -3.0673 -1.9531

Structure: C=C(OCC)c1nnc2ccnc(F)c2n1

48
C14H25N3O4SSi
C 1.0670 -1.6455 2.9040
H 3.5295 0.4538 -1.3963
H 0.2621 -2.1757 -0.3555
H 3.1319 -3.4552 -3.0791
O 1.0811 -2.5284 1.7990
C 1.1338 -0.7853 -3.2226
Si 2.1344 -1.5535 -1.8440
C -3.1797 -1.9154 1.0644
H 0.9510 0.2750 -3.0436
H 0.3513 2.1931 1.7426
C -1.6557 3.2760 0.4072
H 1.3898 0.6403 0.0257
H -2.6306 -2.8526 0.9946
H -1.9022 -0.8587 -0.3068
H 2.9959 -3.8080 -1.3527
C 0.5645 -0.0787 0.0550
H 0.5177 0.3160 3.4697
H 4.3668 -0.6795 -2.4526
C -0.5322 1.5683 1.5770
H -1.0533 3.9510 2.3246
N -3.4263 4.9278 -2.2273
N -2.8806 4.8362 -1.0631
H -3.5527 -1.8101 2.0817
H -2.8267 0.1908 0.7634
H -1.1973 1.6551 2.4413
H 1.6600 -0.8758 -4.1743
C 1.0949 -1.4710 -0.2522
H 1.8279 0.2735 2.2986
H 1.5715 -3.9006 -2.3877
H 0.1661 -1.2779 -3.3318
H 0.2275 -2.0180 3.4896
C -2.2815 -0.7541 0.7127
H 4.2632 -1.0028 -0.7202
C -0.1149 0.1055 1.4200
O -1.2005 2.0064 0.4043
S -3.2401 3.4844 -3.0245
C 0.8703 -0.1768 2.5582
C 2.4924 -3.3459 -2.2020
H -4.0300 -1.9530 0.3847
O 1.9549 -1.9749 0.7710
H -0.1202 0.2202 -0.7391
C -1.5437 4.1758 1.3926
C -2.3295 3.5932 -0.8603
O -1.2115 -0.7647 1.6475
N -2.4393 2.7230 -1.8460
C 3.7193 -0.6051 -1.5775
H 1.9852 -1.7554 3.4879
H -1.9611 5.1572 1.2419

Structure: C=C(OC[C@]1(OCC)CCOO[C@H]([Si](C)(C)C)C1)c1nnsn1

48
C14H25N3O4SSi
H -1.8603 -0.4088 -0.7477
H -3.5184 -0.7289 2.6521
H -0.5969 -2.3875 -0.5088
N 3.7760 -2.9150 4.3672
C -0.3724 1.6597 -4.6712
H 1.6303 0.5052 0.2716
C 3.3834 -0.9151 3.5324
C -2.5362 -0.3015 -3.7296
H 0.5830 1.1674 1.5399
C 0.2437 -1.9497 0.0287
C 2.7107 0.0286 2.6219
N 3.0628 -2.2496 3.5181
C 3.1746 1.2681 2.4224
H 0.2597 2.5055 -4.3973
H 1.5168 -2.8761 -1.4400
H -0.7143 0.3884 3.1151
C -2.6796 -0.4581 3.2902
H 2.6987 1.9610 1.7493
C -0.2465 0.4956 -1.8556
C 1.4894 -1.9635 -0.8414
H 4.0582 1.5790 2.9544
H -1.8751 0.9895 1.9183
C -2.4127 2.5280 -2.5471
O 1.6408 -0.8274 -1.6806
H 0.5178 1.2680 -1.7081
O -1.1357 -0.9239 1.5752
H -1.3188 1.1456 -0.1366
O 1.6289 -0.5398 2.0499
H -3.1873 -0.0028 -4.5526
H 0.4370 -2.5757 0.8994
C -1.5449 0.0992 2.4639
H 0.2760 0.8506 -5.0071
N 4.3270 -0.5369 4.3769
H -3.0474 2.2108 -1.7187
H -0.9962 1.9676 -5.5116
C 0.9486 0.2440 1.0820
H -3.0154 0.2793 4.0180
H -3.1721 -0.6224 -2.9037
Si -1.4159 1.1035 -3.2326
C -0.9703 0.1931 -0.5463
C -0.2078 -0.5818 0.5424
O 0.3946 -0.6439 -2.4204
H -1.7672 3.3323 -2.1905
S 4.8031 -1.8725 5.1415
H -1.9500 -1.1606 -4.0568
H -3.0618 2.9435 -3.3198
H -2.3498 -1.3483 3.8219
H 2.3919 -1.9232 -0.2286

Structure: C=C(OC[C@]1(OCC)CCOO[C@@H]([Si](C)(C)C)C1)c1nnsn1

34
C13H16BrNO3
H -0.4090 1.3876 2.8161
C 0.5792 1.2491 2.4088
H -3.9476 0.1316 -2.8340
C 2.4724 0.2500 -0.4283
O -0.0151 -0.5477 0.9306
N -3.5308 -0.9459 0.1508
C 2.2299 0.1293 0.9476
C 3.7741 0.0707 -0.8944
H -2.6571 -2.0345 -1.5151
O 1.4426 0.5675 -1.2417
C 4.8275 -0.2181 -0.0387
H -1.7027 0.6450 1.0311
C 4.5819 -0.3310 1.3218
C -1.3788 -0.3688 1.2752
C -2.1076 0.0825 -1.7094
H -2.0307 -2.4019 0.7963
C -2.5214 -1.1375 -0.9228
C 3.2887 -0.1580 1.8026
H 1.3687 1.8983 2.7509
C -3.3075 0.8272 -2.2769
H 3.0808 -0.2534 2.8590
H -1.5199 -0.5246 2.3486
H 5.3916 -0.5581 1.9990
H -1.4556 -0.2451 -2.5214
H 5.8209 -0.3494 -0.4410
Br 4.0973 0.2561 -2.7502
C 0.8643 0.3244 1.4846
H -2.9760 1.5966 -2.9725
H -4.1463 0.8477 -0.5472
H 1.7841 0.6608 -2.1393
H -4.1627 -1.7357 0.1809
C -2.1658 -1.3716 0.4931
O -4.0447 1.4860 -1.2652
H -1.5249 0.7707 -1.0987

Structure: C=C(OC[C@H]1N[C@H]1CCO)c1cccc(Br)c1O

26
C11H14O
C 0.1292 0.6138 -3.2151
O -0.1061 -0.1194 -0.9738
H -0.8138 -2.3535 2.2151
H -1.7309 0.3428 -2.1514
C -1.9528 -1.3225 -0.0416
C -0.7495 -0.1345 -2.2394
H 2.2367 1.4805 2.8239
C 1.3947 -0.2760 3.7242
H 0.7299 2.2021 -1.8772
H -2.4147 -1.7214 0.8459
C 0.2813 2.0857 -2.8618
H -2.4833 -1.4225 -0.9733
C -0.1661 -1.4998 2.3553
H -0.6889 2.5832 -2.8496
C 1.5629 0.6450 2.6969
H 0.9130 2.5989 -3.5848
H -0.3133 0.5081 -4.2075
C -0.0122 -0.5719 1.3229
H 1.1054 0.1283 -3.2474
H 0.4038 -2.0809 4.3351
H -0.8978 -1.1698 -2.5577
C -0.7641 -0.7097 0.0572
C 0.5287 -1.3506 3.5481
C 0.8679 0.4972 1.5024
H 1.0007 1.2104 0.7027
H 1.9392 -0.1635 4.6509

Structure: C=C(OCCC)c1ccccc1

32
C10H15N3O4
H 0.4057 4.5724 1.2630
H 1.1440 2.8651 -1.9246
H -0.5598 -0.1694 -3.6866
H 0.0446 -1.8795 4.8518
H -1.6963 -1.5702 4.6994
O -0.2550 -0.1653 -1.6401
C -0.4371 -2.1722 -2.8559
C 0.2215 -2.9347 -1.7083
H 1.2869 -2.6769 -1.6639
C 0.1461 1.3155 0.0745
C 0.2774 2.5087 0.8388
N -0.1031 0.3084 0.8981
O -0.5629 -1.1067 3.0235
H 0.8055 1.6860 -3.3066
O -0.3999 -2.7373 -0.4564
C 0.7549 1.9178 -2.2555
C -0.8084 -1.9195 4.1805
O -0.3451 0.6886 4.3781
H -0.1365 4.2053 -0.3844
H -0.9523 -2.9206 3.7939
C -0.0070 -0.7235 -2.9236
H -1.5197 -2.2382 -2.7434
H 1.0626 -0.6438 -3.1412
H 1.5620 4.0209 0.0472
H -0.1713 -2.6432 -3.8050
C 0.2364 1.0624 -1.3649
N -0.1135 0.8819 2.1015
N 0.1074 2.2012 2.1127
C -0.3502 0.1669 3.3042
H 0.1540 -4.0036 -1.9026
H -0.3331 -1.8055 -0.2182
C 0.5420 3.9089 0.4140

Structure: C=C(OCCCO)c1nn(C(=O)OC)nc1C